Distorted molecules: computed positions (Å) and forces (eV/Å, ±0.009); atoms in the order of the SMILES, hydrogens last

C#CCc1ncccc1-c1ccccc1

Energy above the relaxed shape: 7.278 eV

| atom | x (Å) | y (Å) | z (Å) | Fx (eV/Å) | Fy (eV/Å) | Fz (eV/Å) |
| --- | --- | --- | --- | --- | --- | --- |
| C1 | 2.969 | 1.051 | -1.996 | 3.517 | -0.683 | -4.349 |
| C2 | 2.277 | 1.279 | -1.049 | -0.746 | 1.176 | 0.091 |
| C3 | 1.323 | 1.734 | -0.020 | 3.593 | -0.776 | -0.927 |
| C4 | 0.002 | 1.617 | -0.450 | -5.170 | -1.924 | -1.011 |
| N5 | -0.517 | 2.690 | -1.185 | 1.532 | -0.697 | 1.815 |
| C6 | -1.794 | 2.723 | -1.390 | -0.712 | -0.705 | -1.624 |
| C7 | -2.584 | 1.505 | -1.141 | -11.677 | 21.804 | -9.892 |
| C8 | -2.014 | 0.636 | -0.712 | 3.730 | -23.224 | 10.285 |
| C9 | -0.813 | 0.393 | -0.128 | 4.083 | 7.264 | -3.079 |
| C10 | -0.244 | -0.686 | 0.520 | -0.365 | -3.714 | 2.739 |
| C11 | -0.919 | -1.224 | 1.633 | 0.002 | 3.126 | -2.844 |
| C12 | -0.511 | -2.341 | 2.169 | -3.582 | -3.636 | 6.624 |
| C13 | 0.473 | -3.087 | 1.776 | 4.644 | -0.408 | -2.143 |
| C14 | 1.214 | -2.513 | 0.752 | 4.943 | -6.670 | -0.134 |
| C15 | 0.901 | -1.438 | 0.141 | -4.244 | 4.954 | -0.491 |
| H16 | 3.728 | 0.922 | -2.966 | -2.666 | 0.283 | 3.447 |
| H17 | 1.553 | 1.021 | 0.706 | -0.086 | -0.578 | 2.147 |
| H18 | 1.549 | 2.726 | 0.243 | 0.466 | 1.185 | 0.596 |
| H19 | -2.152 | 3.579 | -2.017 | 0.006 | -0.801 | 0.908 |
| H20 | -3.684 | 1.756 | -1.433 | 1.888 | -1.532 | 0.659 |
| H21 | -2.846 | -0.364 | -0.471 | 2.364 | 2.133 | -0.711 |
| H22 | -1.708 | -0.725 | 2.070 | -1.683 | 1.102 | 0.591 |
| H23 | -1.015 | -2.799 | 3.110 | 0.317 | 1.334 | -1.500 |
| H24 | 1.005 | -3.827 | 2.304 | -0.455 | -1.252 | 0.676 |
| H25 | 2.167 | -3.105 | 0.301 | -2.197 | 1.326 | 1.334 |
| H26 | 1.303 | -1.032 | -0.672 | 2.497 | 0.913 | -3.205 |

CS[C@H](Cc1ccc([N+](=O)[O-])cc1)OC(C)=O

Energy above the relaxed shape: 1.809 eV

| atom | x (Å) | y (Å) | z (Å) | Fx (eV/Å) | Fy (eV/Å) | Fz (eV/Å) |
| --- | --- | --- | --- | --- | --- | --- |
| C1 | 3.857 | -0.813 | -1.802 | -1.032 | 5.240 | -5.757 |
| S2 | 2.268 | -1.100 | -2.687 | 0.006 | 0.055 | 1.607 |
| C3 | 1.155 | -0.742 | -1.215 | 0.342 | 1.654 | -2.837 |
| C4 | -0.310 | -0.974 | -1.720 | 2.874 | -3.255 | 2.038 |
| C5 | -1.155 | -0.762 | -0.561 | -3.547 | 1.432 | 2.404 |
| C6 | -1.361 | -1.654 | 0.531 | -0.341 | 0.417 | 0.610 |
| C7 | -2.228 | -1.348 | 1.637 | 1.879 | 1.072 | -3.252 |
| C8 | -2.859 | -0.082 | 1.625 | -0.400 | -3.904 | 2.723 |
| N9 | -3.733 | 0.177 | 2.756 | -0.320 | 0.449 | 1.164 |
| O10 | -4.303 | 1.274 | 2.780 | 0.221 | -0.936 | 0.154 |
| O11 | -3.802 | -0.691 | 3.640 | -0.202 | 1.005 | -0.810 |
| C12 | -2.808 | 0.764 | 0.621 | 3.200 | -1.325 | -3.218 |
| C13 | -1.936 | 0.408 | -0.445 | 0.540 | 1.912 | -2.142 |
| O14 | 1.263 | 0.707 | -0.973 | 0.043 | -1.383 | 1.135 |
| C15 | 1.794 | 1.003 | 0.264 | -0.970 | 3.594 | -2.018 |
| C16 | 1.641 | 2.552 | 0.450 | -0.852 | -1.452 | 0.345 |
| O17 | 2.346 | 0.267 | 0.996 | 0.528 | -1.415 | 1.047 |
| H18 | 3.983 | 0.276 | -1.603 | -0.489 | -0.799 | 0.388 |
| H19 | 4.628 | -0.958 | -2.525 | 0.534 | -0.761 | -0.415 |
| H20 | 3.905 | -1.374 | -1.033 | 0.567 | -3.792 | 5.331 |
| H21 | 1.517 | -1.223 | -0.325 | -0.271 | -0.600 | 0.176 |
| H22 | -0.432 | -0.416 | -2.595 | -0.656 | 0.976 | -1.002 |
| H23 | -0.331 | -2.075 | -1.929 | -0.077 | 0.874 | -0.332 |
| H24 | -0.807 | -2.585 | 0.556 | -0.132 | -0.128 | 0.032 |
| H25 | -2.302 | -2.066 | 2.392 | -0.370 | -0.519 | 1.080 |
| H26 | -3.268 | 1.655 | 0.664 | -1.627 | 2.881 | -0.076 |
| H27 | -1.782 | 1.164 | -1.319 | -0.550 | -1.279 | 1.724 |
| H28 | 2.092 | 3.078 | -0.372 | -0.195 | 0.062 | -0.522 |
| H29 | 2.185 | 2.817 | 1.324 | 0.313 | 0.180 | 0.809 |
| H30 | 0.564 | 2.823 | 0.598 | 0.982 | -0.259 | -0.389 |

CC#CCC(=O)C[C@H](O)c1ccc(F)cc1

Energy above the relaxed shape: 1.412 eV

| atom | x (Å) | y (Å) | z (Å) | Fx (eV/Å) | Fy (eV/Å) | Fz (eV/Å) |
| --- | --- | --- | --- | --- | --- | --- |
| C1 | 1.653 | 2.789 | -0.244 | -1.893 | -2.705 | -2.474 |
| C2 | 1.350 | 1.851 | 0.841 | 0.315 | 0.460 | -1.166 |
| C3 | 1.126 | 1.059 | 1.711 | -0.539 | -1.129 | 1.312 |
| C4 | 0.808 | 0.035 | 2.751 | -1.843 | 1.559 | 0.320 |
| C5 | -0.055 | -1.073 | 2.135 | 0.603 | 0.756 | -0.111 |
| O6 | 0.407 | -2.182 | 2.042 | 0.334 | -1.121 | -0.066 |
| C7 | -1.444 | -0.782 | 1.666 | 0.105 | 2.447 | -0.186 |
| C8 | -1.798 | -1.411 | 0.303 | 2.518 | -0.293 | 1.040 |
| O9 | -1.721 | -2.801 | 0.350 | 2.342 | -0.973 | 2.025 |
| C10 | -0.997 | -0.819 | -0.800 | 0.588 | 0.212 | -0.982 |
| C11 | -1.387 | 0.362 | -1.458 | 1.151 | -2.547 | 1.819 |
| C12 | -0.535 | 0.894 | -2.351 | -0.197 | 3.918 | -3.478 |
| C13 | 0.633 | 0.294 | -2.778 | 0.528 | -0.519 | 0.746 |
| F14 | 1.464 | 0.873 | -3.715 | -1.088 | -0.530 | 1.058 |
| C15 | 1.017 | -0.893 | -2.138 | 0.221 | 1.715 | -1.903 |
| C16 | 0.171 | -1.442 | -1.217 | 0.401 | -1.089 | 1.575 |
| H17 | 0.724 | 3.173 | -0.728 | 0.542 | -0.507 | 0.372 |
| H18 | 2.301 | 2.387 | -1.077 | -0.764 | -0.020 | 1.041 |
| H19 | 2.122 | 3.593 | 0.110 | 1.981 | 3.254 | 1.576 |
| H20 | 0.120 | 0.543 | 3.595 | 1.867 | -1.093 | -1.548 |
| H21 | 1.730 | -0.425 | 3.093 | -0.147 | 0.078 | 0.494 |
| H22 | -2.059 | -1.197 | 2.472 | -0.399 | 0.320 | -0.276 |
| H23 | -1.534 | 0.383 | 1.567 | -0.190 | -2.123 | 0.423 |
| H24 | -2.740 | -1.123 | 0.093 | -3.572 | 0.562 | -0.410 |
| H25 | -0.890 | -2.980 | 0.971 | -2.349 | 0.281 | -1.826 |
| H26 | -2.265 | 0.820 | -1.149 | -1.474 | 1.021 | 0.232 |
| H27 | -0.866 | 1.881 | -2.853 | 0.776 | -1.652 | 0.731 |
| H28 | 1.961 | -1.260 | -2.464 | 0.461 | -0.785 | 0.184 |
| H29 | 0.495 | -2.350 | -0.678 | -0.276 | 0.504 | -0.520 |

OCc1cccc(CBr)c1

Energy above the relaxed shape: 1.644 eV

| atom | x (Å) | y (Å) | z (Å) | Fx (eV/Å) | Fy (eV/Å) | Fz (eV/Å) |
| --- | --- | --- | --- | --- | --- | --- |
| O1 | 0.705 | 1.260 | -2.797 | 1.086 | -3.201 | -2.395 |
| C2 | -0.098 | 1.789 | -1.841 | 5.933 | -0.461 | 4.975 |
| C3 | -0.356 | 0.868 | -0.631 | -0.279 | 0.295 | -0.583 |
| C4 | -1.637 | 0.739 | -0.141 | 0.227 | -1.991 | 1.525 |
| C5 | -1.855 | -0.191 | 0.994 | 0.551 | 2.667 | -3.097 |
| C6 | -0.815 | -0.867 | 1.513 | 1.315 | -0.617 | 0.225 |
| C7 | 0.494 | -0.744 | 0.957 | -0.406 | -1.492 | 2.325 |
| C8 | 1.599 | -1.557 | 1.650 | 2.408 | 2.447 | -8.606 |
| Br9 | 1.762 | -3.336 | 0.736 | -0.109 | 0.601 | 0.654 |
| C10 | 0.675 | 0.093 | -0.085 | 2.107 | 1.346 | -1.577 |
| H11 | 0.353 | 0.366 | -3.107 | 0.654 | 1.918 | 0.721 |
| H12 | -0.940 | 1.990 | -2.217 | -6.764 | 2.173 | -2.667 |
| H13 | 0.481 | 2.718 | -1.529 | -1.109 | -0.921 | -0.085 |
| H14 | -2.444 | 1.192 | -0.692 | -0.330 | 0.223 | 0.353 |
| H15 | -2.822 | -0.285 | 1.352 | -1.600 | -0.274 | 0.722 |
| H16 | -0.971 | -1.539 | 2.346 | 0.031 | -0.035 | 0.015 |
| H17 | 2.621 | -1.036 | 1.413 | -1.836 | -1.111 | 0.480 |
| H18 | 1.516 | -1.647 | 2.597 | -0.926 | -1.080 | 6.298 |
| H19 | 1.680 | 0.265 | -0.566 | -0.958 | -0.490 | 0.717 |

CN(C)[C@H]1O[C@@H]1[S@](C)=O

Energy above the relaxed shape: 1.480 eV

| atom | x (Å) | y (Å) | z (Å) | Fx (eV/Å) | Fy (eV/Å) | Fz (eV/Å) |
| --- | --- | --- | --- | --- | --- | --- |
| C1 | 1.031 | -1.345 | 1.619 | -4.936 | -2.318 | 1.742 |
| N2 | -0.432 | -0.888 | 1.462 | 0.283 | -0.136 | -2.986 |
| C3 | -1.346 | -2.027 | 1.127 | 2.889 | -1.882 | 2.968 |
| C4 | -0.621 | 0.046 | 0.314 | 4.244 | 0.267 | 3.474 |
| O5 | 0.278 | 1.292 | 0.538 | -1.230 | -1.881 | -1.495 |
| C6 | 0.413 | 0.430 | -0.645 | 0.362 | 0.579 | 1.682 |
| S7 | -0.171 | 1.128 | -2.155 | -3.333 | -0.765 | -1.043 |
| C8 | 0.669 | 2.604 | -2.098 | 2.339 | 2.856 | 3.000 |
| O9 | -1.645 | 1.484 | -1.927 | 1.941 | -0.552 | -0.290 |
| H10 | 1.555 | -0.532 | 1.850 | 2.400 | 3.356 | 0.095 |
| H11 | 1.020 | -1.892 | 2.599 | 0.033 | -0.105 | -1.126 |
| H12 | 1.331 | -1.951 | 0.806 | 0.664 | -0.550 | -0.769 |
| H13 | -1.021 | -2.690 | 0.329 | 0.228 | 0.310 | -0.627 |
| H14 | -2.322 | -1.705 | 0.962 | -1.550 | 0.569 | -0.051 |
| H15 | -1.251 | -2.730 | 2.042 | -0.740 | 1.114 | -1.223 |
| H16 | -1.604 | 0.274 | 0.154 | -2.227 | 0.653 | -0.654 |
| H17 | 1.369 | -0.087 | -0.699 | -0.153 | -0.030 | -0.166 |
| H18 | 0.413 | 3.139 | -1.057 | 0.438 | -1.184 | -2.240 |
| H19 | 1.795 | 2.428 | -2.088 | -1.332 | 0.055 | -0.085 |
| H20 | 0.446 | 3.300 | -2.899 | -0.320 | -0.361 | -0.204 |

C#CCCC(=O)OC(=O)CB(O)O

Energy above the relaxed shape: 2.041 eV

| atom | x (Å) | y (Å) | z (Å) | Fx (eV/Å) | Fy (eV/Å) | Fz (eV/Å) |
| --- | --- | --- | --- | --- | --- | --- |
| C1 | 1.414 | -3.039 | 1.827 | -2.431 | 4.301 | 1.679 |
| C2 | 0.856 | -1.999 | 2.285 | 1.953 | -4.101 | -1.213 |
| C3 | 0.258 | -0.811 | 2.913 | 3.441 | 2.110 | -3.308 |
| C4 | -0.962 | -0.356 | 2.220 | -1.993 | -0.226 | -4.082 |
| C5 | -0.675 | -0.065 | 0.615 | -1.259 | -2.250 | 1.155 |
| O6 | -1.303 | -0.676 | -0.277 | 2.242 | 2.434 | 2.141 |
| O7 | 0.385 | 0.818 | 0.530 | -1.627 | -1.541 | -0.666 |
| C8 | 0.757 | 1.326 | -0.725 | 0.225 | 2.082 | 0.125 |
| O9 | 1.904 | 1.670 | -0.813 | -0.550 | -0.625 | -0.335 |
| C10 | -0.342 | 1.717 | -1.687 | 3.666 | -1.199 | -2.464 |
| B11 | -0.197 | 0.643 | -3.027 | 0.873 | 3.232 | 1.007 |
| O12 | 0.525 | 1.089 | -4.109 | -0.927 | -1.760 | 0.055 |
| O13 | -0.796 | -0.521 | -2.960 | 3.335 | 1.885 | -9.688 |
| H14 | 1.796 | -3.887 | 1.319 | 0.124 | -0.103 | 0.011 |
| H15 | 0.026 | -0.906 | 3.881 | -0.524 | -0.865 | 3.761 |
| H16 | 1.077 | 0.014 | 2.846 | -1.344 | -1.207 | 0.218 |
| H17 | -1.449 | 0.586 | 2.535 | 0.439 | -0.638 | 0.462 |
| H18 | -1.698 | -1.226 | 2.189 | 0.644 | 1.403 | 0.072 |
| H19 | -1.284 | 1.574 | -1.344 | -2.743 | -0.118 | 1.360 |
| H20 | -0.122 | 2.743 | -2.024 | -0.183 | -0.499 | 0.278 |
| H21 | 0.920 | 1.945 | -4.083 | 0.124 | 0.579 | 0.411 |
| H22 | -1.078 | -0.783 | -2.218 | -3.486 | -2.891 | 9.019 |

C[C@H](C[SiH3])OC(=O)Cc1ccc([N+](=O)[O-])cc1

Energy above the relaxed shape: 5.954 eV

| atom | x (Å) | y (Å) | z (Å) | Fx (eV/Å) | Fy (eV/Å) | Fz (eV/Å) |
| --- | --- | --- | --- | --- | --- | --- |
| C1 | 0.931 | -2.504 | 0.147 | 1.322 | -0.356 | -0.924 |
| C2 | 1.997 | -1.448 | 0.525 | -2.793 | -2.147 | -2.766 |
| C3 | 2.217 | -1.584 | 1.899 | 2.866 | -0.191 | 8.130 |
| Si4 | 3.306 | -0.163 | 2.699 | 4.548 | -6.302 | -2.180 |
| O5 | 1.352 | -0.180 | 0.341 | 1.166 | 0.530 | -0.434 |
| C6 | 1.579 | 0.299 | -0.895 | -4.453 | 4.528 | 2.508 |
| O7 | 2.061 | -0.265 | -1.757 | 3.293 | -3.337 | -4.542 |
| C8 | 0.868 | 1.694 | -1.102 | -3.112 | -3.635 | 1.859 |
| C9 | -0.736 | 1.412 | -1.011 | 0.868 | 0.893 | 2.402 |
| C10 | -1.533 | 1.520 | 0.235 | 5.743 | -0.272 | -3.053 |
| C11 | -2.851 | 1.138 | 0.127 | -0.241 | 2.325 | 5.026 |
| C12 | -3.465 | 0.894 | -0.998 | 0.804 | -1.628 | -5.176 |
| N13 | -5.022 | 0.568 | -1.005 | 10.093 | 2.695 | 7.132 |
| O14 | -5.290 | 0.351 | -2.067 | -6.241 | -2.351 | -7.670 |
| O15 | -5.410 | 0.550 | 0.138 | -3.334 | -0.580 | -0.192 |
| C16 | -2.597 | 0.718 | -2.338 | -8.778 | 0.175 | 4.201 |
| C17 | -1.368 | 1.076 | -2.202 | 5.153 | 0.023 | -3.552 |
| H18 | 0.702 | -2.408 | -0.889 | -0.113 | -0.013 | -1.008 |
| H19 | 1.292 | -3.543 | 0.297 | -0.318 | 0.718 | 0.255 |
| H20 | 0.042 | -2.260 | 0.654 | -1.014 | -0.134 | 0.996 |
| H21 | 2.846 | -1.655 | -0.173 | -0.303 | 0.921 | 1.005 |
| H22 | 2.680 | -2.570 | 2.226 | -0.101 | 1.091 | -0.915 |
| H23 | 1.474 | -1.528 | 2.811 | -0.301 | -0.144 | -2.688 |
| H24 | 2.696 | 0.927 | 2.852 | -3.416 | 5.531 | 0.991 |
| H25 | 4.397 | 0.099 | 1.648 | -0.450 | 0.004 | 0.650 |
| H26 | 4.033 | -0.584 | 3.964 | -0.565 | 0.107 | -0.469 |
| H27 | 1.065 | 2.140 | -2.031 | 0.725 | 0.678 | -0.807 |
| H28 | 1.077 | 2.142 | -0.187 | 0.655 | 1.954 | 1.054 |
| H29 | -0.834 | 1.792 | 1.113 | -2.126 | -0.508 | -0.995 |
| H30 | -3.403 | 1.364 | 1.068 | -0.107 | -0.801 | -0.893 |
| H31 | -3.307 | 0.544 | -3.148 | 1.187 | -0.168 | -0.343 |
| H32 | -0.776 | 0.994 | -3.229 | -0.657 | 0.395 | 2.396 |